Geometry and vibrations (calculated, isolated molecules, Å, at the energy minimum)

CC(=O)[C@H](F)Cc1ccc(C(F)(F)F)cc1, C11H10F4O

Frequencies (harmonic, cm-1): 5, 34, 45, 60, 73, 112, 160, 167, 208, 242, 272, 309, 348, 385, 411, 419, 456, 490, 514, 529, 584, 588, 606, 645, 680, 744, 759, 796, 830, 859, 876, 897, 977, 980, 995, 1021, 1039, 1052, 1089, 1095, 1132, 1177, 1204, 1209, 1216, 1230, 1261, 1300, 1335, 1350, 1359, 1366, 1381, 1400, 1451, 1466, 1476, 1479, 1561, 1629, 1669, 1778, 3047, 3065, 3084, 3120, 3122, 3170, 3187, 3192, 3210, 3214
Zero-point energy: 5.219 eV
Entropy at 298.15 K (vibrations below 60 cm^-1 counted as 60): 516.0 J/(mol K)
Rotational constants (GHz): 1.103, 0.261, 0.251

26
C11H10F4O
O 0.3890 1.9569 -2.6854
F -1.0875 -1.1575 4.3154
H -1.9780 -0.0198 -3.0538
C -1.5651 0.6335 -2.2862
F -0.7385 0.9681 4.3875
H 2.4012 -1.2233 -1.4442
C -0.1355 -1.3511 1.7308
C 0.5699 -1.4176 0.5367
H 1.2336 1.8727 0.1057
C 0.8156 -0.3502 -2.5616
H -1.6905 0.1189 -1.3325
C 1.0693 -0.2606 -0.0615
C -1.1505 -0.0305 3.5993
H 2.4265 0.5409 -1.5134
C 1.7826 -0.3282 -1.3843
H 0.7313 -2.3753 0.0616
H -0.5149 -2.2515 2.1911
H -0.0116 1.9989 2.2354
C -0.3454 -0.1181 2.3378
H -2.0817 1.5876 -2.2750
C 0.1477 1.0441 1.7559
F -2.4486 0.1925 3.3402
H 1.3658 -0.3412 -3.5027
C -0.1064 0.8628 -2.5342
F 0.0696 -1.5209 -2.5241
C 0.8523 0.9688 0.5614

CC(=O)[C@H](F)Cc1ccncc1, C9H10FNO

Frequencies (harmonic, cm-1): 38, 55, 67, 95, 162, 185, 241, 273, 354, 385, 420, 485, 506, 516, 553, 678, 679, 758, 769, 813, 868, 890, 898, 977, 983, 1005, 1009, 1022, 1051, 1091, 1094, 1112, 1204, 1235, 1244, 1262, 1273, 1304, 1359, 1376, 1382, 1400, 1447, 1467, 1476, 1478, 1532, 1610, 1649, 1779, 3049, 3065, 3083, 3121, 3123, 3173, 3174, 3175, 3195, 3200
Zero-point energy: 4.765 eV
Entropy at 298.15 K (vibrations below 60 cm^-1 counted as 60): 439.9 J/(mol K)
Rotational constants (GHz): 1.559, 0.696, 0.621

22
C9H10FNO
C -1.1605 -0.8392 2.2414
C -1.7575 0.7310 0.1164
H 3.0766 0.5050 0.8299
C 0.8233 0.0149 -1.7991
C -0.4635 -0.7359 -1.4811
H 1.2069 -0.2920 -2.7726
H -0.0928 -2.1022 0.8708
H -2.0184 1.3931 -0.6973
N -1.8961 0.2514 2.4687
C -2.1812 1.0129 1.4089
H -0.2433 -1.7998 -1.5575
O 2.3248 -1.3944 -0.6685
H 2.7261 1.6786 -0.4736
C 1.8958 -0.2657 -0.7535
C -0.9910 -0.4083 -0.1126
H 1.4623 1.2556 0.6612
C 2.3298 0.8628 0.1292
F 0.5597 1.3764 -1.8627
H -1.1959 -0.4803 -2.2463
H -0.9375 -1.4506 3.1061
C -0.6891 -1.2073 0.9867
H -2.7786 1.8937 1.6054

CC(=O)C[C@H](F)C(=O)O, C5H7FO3

Frequencies (harmonic, cm-1): 43, 72, 104, 114, 156, 242, 310, 332, 453, 465, 516, 562, 590, 637, 760, 798, 829, 919, 980, 995, 1079, 1116, 1205, 1228, 1260, 1325, 1362, 1388, 1410, 1416, 1441, 1474, 1486, 1783, 1847, 3046, 3061, 3089, 3108, 3117, 3168, 3775
Zero-point energy: 3.289 eV
Entropy at 298.15 K (vibrations below 60 cm^-1 counted as 60): 404.1 J/(mol K)
Rotational constants (GHz): 2.566, 1.190, 1.093

16
C5H7FO3
H 2.2244 1.6326 -0.9715
H -2.6775 -0.5761 0.9603
O -0.4317 1.4719 0.3364
C 1.2756 -0.4908 -0.5331
O 1.7781 1.5080 -1.8181
H 0.2012 -1.5214 1.0071
O 0.2777 0.0641 -2.6048
H 1.7785 -1.3865 -0.8978
F 2.1453 0.1250 0.3624
C 1.0390 0.4034 -1.7432
H -1.6970 -0.4193 2.4085
C -1.9935 0.0875 1.4898
H -0.6374 -1.4154 -0.5328
C -0.0096 -0.8597 0.1662
H -2.4914 1.0216 1.7278
C -0.7818 0.3552 0.6428

CC(=O)C[C@H](F)C(F)(F)F, C5H6F4O

Frequencies (harmonic, cm-1): 39, 62, 75, 132, 136, 208, 251, 307, 342, 418, 474, 489, 550, 583, 609, 708, 823, 844, 898, 973, 1007, 1108, 1146, 1172, 1206, 1228, 1253, 1316, 1336, 1397, 1412, 1436, 1461, 1474, 1486, 1787, 3044, 3056, 3107, 3114, 3120, 3170
Zero-point energy: 3.023 eV
Entropy at 298.15 K (vibrations below 60 cm^-1 counted as 60): 423.4 J/(mol K)
Rotational constants (GHz): 2.566, 0.723, 0.690

16
C5H6F4O
F -0.2804 -3.3270 1.1583
C -0.1454 0.2265 0.2085
H 0.0801 0.5970 1.2115
C 0.7169 1.0107 -0.7685
O 1.7620 0.5624 -1.1779
F -0.3964 -1.7539 -1.0364
H 0.9519 2.8998 -1.7340
H -1.2036 0.4122 0.0258
F -1.8065 -1.8225 1.3509
H -0.0840 2.9350 -0.2797
C 0.2004 2.3641 -1.1638
F 0.0488 -1.6204 2.4358
C -0.4898 -2.0208 1.2778
H -0.6992 2.2367 -1.7671
C 0.1371 -1.2516 0.1297
H 1.2081 -1.4481 0.1291

CC(=O)C[C@H](F)C(F)F, C5H7F3O

Frequencies (harmonic, cm-1): 41, 62, 89, 135, 141, 205, 254, 341, 410, 465, 481, 571, 600, 696, 828, 874, 920, 993, 1007, 1106, 1123, 1144, 1191, 1196, 1257, 1318, 1352, 1395, 1404, 1432, 1441, 1457, 1474, 1486, 1784, 3044, 3052, 3102, 3114, 3117, 3120, 3167
Zero-point energy: 3.248 eV
Entropy at 298.15 K (vibrations below 60 cm^-1 counted as 60): 410.6 J/(mol K)
Rotational constants (GHz): 2.780, 0.875, 0.846

16
C5H7F3O
F 1.6175 0.0327 2.4749
O -1.0714 1.7701 -0.7237
C -0.1488 -0.2499 0.1416
H 3.1235 0.2474 1.1797
H -3.0961 0.4926 -1.5513
H -0.0274 -1.2342 -0.3088
C -2.3330 -0.1941 -1.2000
F 2.2087 -1.5100 1.0431
H -1.9705 -0.7972 -2.0335
H -0.5400 -0.4058 1.1507
F 1.8122 0.3763 -1.0103
C 2.1206 -0.1716 1.2308
C -1.1779 0.5702 -0.6175
C 1.1820 0.4503 0.2214
H 1.0484 1.5035 0.4649
H -2.7477 -0.8804 -0.4619